# Bonds broken and formed, calculated (gas phase, 298.15 K, bond dissociation enthalpies in kJ/mol, from a machine-learned potential, ±1.9 kJ/mol)

CC(C)CC(O)=C=O + hydrogen, [H][H] -> water, O + CC(C)CC=C=O: ΔH -118.9 kJ/mol
  broken: O-C in CC(C)CC(O)=C=O 363.6, H-H in hydrogen, [H][H] 435.4
  formed: O-H in water, O 496.4, C-H in CC(C)CC=C=O 421.5

CC(F)c1cccs1 + water, O -> OC(F)c1cccs1 + methane, C: ΔH 12.8 kJ/mol
  broken: C-C in CC(F)c1cccs1 330.3, O-H in water, O 496.4
  formed: C-O in OC(F)c1cccs1 375.9, C-H in methane, C 438.0

COCSCCN + water, O -> methyl hydroperoxide, COO + CSCCN: ΔH 252.5 kJ/mol
  broken: O-C in COCSCCN 332.7, O-H in water, O 496.4
  formed: O-O in methyl hydroperoxide, COO 184.3, C-H in CSCCN 392.3